# Reaction enthalpies from bond strengths (calculated, gas phase, 298.15 K, bond dissociation enthalpies in kJ/mol, machine-learned potential, ±2 kJ/mol)

OCCOCCCl + hydrogen peroxide (OO) → OCCl + OCCOCO
Broken: C-C in OCCOCCCl 356.4, O-O in hydrogen peroxide (OO) 209.5
Formed: C-O in OCCl 395.7, C-O in OCCOCO 411.7
ΔH = 565.9 - 807.4 = -241.5 kJ/mol

NCNC(=O)C(N)F + hydrogen bromide (Br) → NCNC(=O)C(N)Br + hydrogen fluoride (F)
Broken: C-F in NCNC(=O)C(N)F 437.2, Br-H in hydrogen bromide (Br) 364.7
Formed: C-Br in NCNC(=O)C(N)Br 246.0, F-H in hydrogen fluoride (F) 570.3
ΔH = 801.9 - 816.3 = -14.4 kJ/mol